Conformers of C[C@H]1NCS[C@H](S(N)(=O)=O)[C@@]1(C[C@@H](O)OC(F)(F)F)[N+](=O)[O-], computed (gas phase, atoms numbered as in the SMILES, hydrogens last, ±0.4 kJ/mol)

{"conformer": "1", "shape": "S5-C6-S7-N8 110°; C6-S7-N8-H31 95°; C6-C11-C12-C13 -162°; C11-C12-C13-O14 77°; C12-C13-O14-H36 -177°; C1 on C2 axial; S7 on C6 equatorial; C12 on C11 axial; N20 on C11 equatorial; hydrogen bond N3-H···O14 2.13 Å", "delta_e_kj_per_mol": 0.0}
{"conformer": "2", "shape": "S5-C6-S7-N8 56°; C6-S7-N8-H31 140°; C6-C11-C12-C13 52°; C11-C12-C13-O14 56°; C12-C13-O14-H36 53°; C1 on C2 equatorial; S7 on C6 axial; C12 on C11 equatorial; N20 on C11 axial", "delta_e_kj_per_mol": 0.6}
{"conformer": "3", "shape": "S5-C6-S7-N8 -153°; C6-S7-N8-H31 -93°; C6-C11-C12-C13 -161°; C11-C12-C13-O14 78°; C12-C13-O14-H36 -176°; C1 on C2 axial; S7 on C6 equatorial; C12 on C11 axial; N20 on C11 equatorial; hydrogen bond N3-H···O14 2.16 Å", "delta_e_kj_per_mol": 3.6}
{"conformer": "4", "shape": "S5-C6-S7-N8 -160°; C6-S7-N8-H31 -89°; C6-C11-C12-C13 49°; C11-C12-C13-O14 172°; C12-C13-O14-H36 -170°; C1 on C2 equatorial; S7 on C6 axial; C12 on C11 equatorial; N20 on C11 axial; hydrogen bond N3-H···O21 2.22 Å; hydrogen bond N8-H···O15 2.27 Å", "delta_e_kj_per_mol": 7.5}
{"conformer": "5", "shape": "S5-C6-S7-N8 156°; C6-S7-N8-H31 -111°; C6-C11-C12-C13 61°; C11-C12-C13-O14 88°; C12-C13-O14-H36 -163°; C1 on C2 equatorial; S7 on C6 axial; C12 on C11 equatorial; N20 on C11 axial", "delta_e_kj_per_mol": 9.3}